## Computed electron affinities of radicals (gas phase, 298.15 K, from a machine-learned potential, ±0.5 kcal/mol)

radical	anion	electron affinity (kcal/mol)
NCc1ccc(C[O])[nH]1	NCc1ccc(C[O-])[nH]1	54.9
NCC1=CC=C(c2ccccc2)[N]1	NCc1ccc(-c2ccccc2)[n-]1	54.9
NCC1=CC=C(CO)[N]1	NCc1ccc(CO)[n-]1	55.7
NCC1=CC=C(Br)[N]1	NCc1ccc(Br)[n-]1	59.1
NCC1=CC=C(C(F)(F)F)[N]1	NCc1ccc(C(F)(F)F)[n-]1	68.5